Relaxed molecules: calculated positions (Å); atoms in the order of the SMILES, hydrogens last

| atom | x (Å) | y (Å) | z (Å) |
| --- | --- | --- | --- |
| C1 | -2.449 | -1.841 | -1.235 |
| C2 | -1.182 | -1.048 | -1.205 |
| C3 | -0.683 | -0.454 | -0.121 |
| C4 | 0.574 | 0.337 | -0.087 |
| C5 | 1.656 | -0.013 | 0.969 |
| C6 | 1.948 | 1.496 | 1.107 |
| C7 | 0.546 | 1.764 | 0.520 |
| H8 | -3.168 | -1.405 | -1.928 |
| H9 | -2.265 | -2.864 | -1.567 |
| H10 | -2.908 | -1.881 | -0.248 |
| H11 | -0.640 | -0.955 | -2.141 |
| H12 | -1.219 | -0.542 | 0.822 |
| H13 | 1.026 | 0.368 | -1.080 |
| H14 | 2.462 | -0.676 | 0.667 |
| H15 | 1.187 | -0.406 | 1.871 |
| H16 | 2.729 | 1.809 | 0.415 |
| H17 | 2.172 | 1.887 | 2.097 |
| H18 | 0.416 | 2.602 | -0.162 |
| H19 | -0.204 | 1.824 | 1.309 |

Bonds of each atom but hydrogen, with their lengths:
C1: C2 1.495, H8 1.090, H9 1.091, H10 1.089
C2: C1 1.495, C3 1.333, H11 1.086
C3: C2 1.333, C4 1.486, H12 1.088
C4: C3 1.486, C5 1.552, C7 1.551, H13 1.091
C5: C4 1.552, C6 1.543, H14 1.086, H15 1.090
C6: C5 1.543, C7 1.543, H16 1.089, H17 1.088
C7: C4 1.551, C6 1.543, H18 1.088, H19 1.090

Double bond: C2=C3

C2=C3 E: C1 and C4 on opposite sides

SMILES: C/C=C/C1CCC1

| atom | x (Å) | y (Å) | z (Å) |
| --- | --- | --- | --- |
| C1 | 0.941 | 1.526 | 1.453 |
| C2 | 0.299 | 1.521 | 0.075 |
| C3 | -0.874 | 0.546 | -0.031 |
| C4 | -0.453 | -0.874 | 0.193 |
| C5 | -0.976 | -1.635 | 1.139 |
| O6 | -1.429 | -2.284 | 1.996 |
| O7 | 0.589 | -1.417 | -0.545 |
| C8 | 0.210 | -1.732 | -1.880 |
| H9 | 1.764 | 2.237 | 1.499 |
| H10 | 1.333 | 0.541 | 1.703 |
| H11 | 0.215 | 1.800 | 2.220 |
| H12 | 1.044 | 1.256 | -0.677 |
| H13 | -0.060 | 2.520 | -0.175 |
| H14 | -1.638 | 0.801 | 0.708 |
| H15 | -1.347 | 0.646 | -1.011 |
| H16 | 1.095 | -2.133 | -2.364 |
| H17 | -0.588 | -2.476 | -1.888 |
| H18 | -0.122 | -0.842 | -2.416 |

Bonds of each atom but hydrogen, with their lengths:
C1: C2 1.520, H9 1.089, H10 1.089, H11 1.091
C2: C1 1.520, C3 1.529, H12 1.091, H13 1.091
C3: C2 1.529, C4 1.498, H14 1.093, H15 1.093
C4: C3 1.498, C5 1.322, O7 1.388
C5: C4 1.322, O6 1.167
O6: C5 1.167
O7: C4 1.388, C8 1.423
C8: O7 1.423, H16 1.085, H17 1.091, H18 1.091

Double bonds: C4=C5, C5=O6

SMILES: CCCC(=C=O)OC

| atom | x (Å) | y (Å) | z (Å) |
| --- | --- | --- | --- |
| O1 | -1.970 | 0.819 | -1.603 |
| C2 | -1.008 | 0.070 | -1.598 |
| C3 | 0.209 | 0.390 | -0.805 |
| C4 | 0.192 | 1.412 | 0.051 |
| C5 | 1.353 | 1.818 | 0.903 |
| O6 | 2.452 | 0.974 | 0.606 |
| C7 | 0.970 | 1.748 | 2.366 |
| C8 | 0.735 | 2.896 | 3.110 |
| C9 | 0.377 | 2.769 | 4.449 |
| N10 | 0.249 | 1.598 | 5.073 |
| C11 | 0.477 | 0.499 | 4.346 |
| C12 | 0.833 | 0.518 | 3.005 |
| C13 | -1.032 | -1.192 | -2.397 |
| C14 | -0.093 | -2.210 | -2.227 |
| C15 | -0.180 | -3.377 | -2.980 |
| C16 | -1.198 | -3.526 | -3.914 |
| C17 | -2.137 | -2.512 | -4.090 |
| C18 | -2.058 | -1.355 | -3.332 |
| H19 | 1.109 | -0.190 | -0.933 |
| H20 | -0.716 | 1.992 | 0.166 |
| H21 | 1.598 | 2.860 | 0.666 |
| H22 | 3.173 | 1.212 | 1.193 |
| H23 | 0.830 | 3.877 | 2.664 |
| H24 | 0.192 | 3.651 | 5.049 |
| H25 | 0.366 | -0.443 | 4.866 |
| H26 | 1.004 | -0.402 | 2.464 |
| H27 | 0.699 | -2.113 | -1.499 |
| H28 | 0.545 | -4.165 | -2.837 |
| H29 | -1.262 | -4.430 | -4.503 |
| H30 | -2.929 | -2.629 | -4.816 |
| H31 | -2.780 | -0.559 | -3.443 |

Bonds of each atom but hydrogen, with their lengths:
O1: C2 1.219
C2: O1 1.219, C3 1.487, C13 1.494
C3: C2 1.487, C4 1.333, H19 1.078
C4: C3 1.333, C5 1.496, H20 1.084
C5: C4 1.496, O6 1.417, C7 1.514, H21 1.096
O6: C5 1.417, H22 0.960
C7: C5 1.514, C8 1.388, C12 1.393
C8: C7 1.388, C9 1.392, H23 1.082
C9: C8 1.392, N10 1.333, H24 1.083
N10: C9 1.333, C11 1.337
C11: N10 1.337, C12 1.388, H25 1.082
C12: C7 1.393, C11 1.388, H26 1.081
C13: C2 1.494, C14 1.395, C18 1.398
C14: C13 1.395, C15 1.392, H27 1.080
C15: C14 1.392, C16 1.390, H28 1.080
C16: C15 1.390, C17 1.393, H29 1.081
C17: C16 1.393, C18 1.385, H30 1.081
C18: C13 1.398, C17 1.385, H31 1.080

Double bonds: O1=C2, C3=C4
Aromatic bonds: C7:C8, C7:C12, C8:C9, C9:N10, N10:C11, C11:C12, C13:C14, C13:C18, C14:C15, C15:C16, C16:C17, C17:C18

C5 [C@H]: H21, O6, C7 anticlockwise seen from C4
C3=C4 E: C2 and C5 on opposite sides

SMILES: O=C(/C=C/[C@H](O)c1ccncc1)c1ccccc1

| atom | x (Å) | y (Å) | z (Å) |
| --- | --- | --- | --- |
| N1 | 0.908 | 1.030 | -0.822 |
| C2 | -0.159 | 0.226 | -0.359 |
| C3 | -0.061 | -0.682 | 0.611 |
| O4 | -1.041 | -1.568 | 0.977 |
| H5 | 1.737 | 0.914 | -0.257 |
| H6 | 0.664 | 2.010 | -0.835 |
| H7 | -1.082 | 0.332 | -0.917 |
| H8 | 0.837 | -0.817 | 1.196 |
| H9 | -1.801 | -1.444 | 0.404 |

Bonds of each atom but hydrogen, with their lengths:
N1: C2 1.414, H5 1.010, H6 1.010
C2: N1 1.414, C3 1.332, H7 1.084
C3: C2 1.332, O4 1.371, H8 1.080
O4: C3 1.371, H9 0.960

Double bond: C2=C3

C2=C3 E: N1 and O4 on opposite sides

SMILES: N/C=C/O